## Enthalpies of isomers of C10H19NO (calculated, gas phase, 298.15 K, from a machine-learned potential, ±0.01 eV)

{"isomer": "CC(C)[C@@]12NC[C@@H]1CCCCO2", "delta_h_relative_to_the_lowest_isomer_listed_ev": 0.000}
{"isomer": "CC(C)[C@@]12NC[C@H]1CCCCO2", "delta_h_relative_to_the_lowest_isomer_listed_ev": 0.346}